**Reaction energies (calculated, gas phase, 298.15 K, ±0.9 kcal/mol)**

reaction: type; ΔH (kcal/mol)
- CC(Cl)c1cccc(C(=O)NCC#N)c1 + Cl (hydrogen chloride) → CCc1cccc(C(=O)NCC#N)c1 + ClCl (chlorine): reverse of the chlorination of a saturated carbon; 29.9
- CCc1cc(C(=O)NCC#N)cc([N+](=O)[O-])c1 + O (water) → CCc1cccc(C(=O)NCC#N)c1 + O[N+](=O)[O-] (nitric acid): reverse of the nitration of the aromatic ring with nitric acid; 29.8
- CCc1cccc(C(=O)NC)c1 + O=C=O (carbon dioxide) → CCc1cccc(C(=O)NCC(=O)O)c1: reverse of the loss of carbon dioxide; 5.4
- CCc1cc(C(=O)NCC(=O)O)cc([N+](=O)[O-])c1 + O (water) → CCc1cccc(C(=O)NCC(=O)O)c1 + O[N+](=O)[O-] (nitric acid): reverse of the nitration of the aromatic ring with nitric acid; 30.2
- CCc1cccc(C(=O)NCC(C)(C)C)c1Cl + Cl (hydrogen chloride) → CCc1cccc(C(=O)NCC(C)(C)C)c1 + ClCl (chlorine): reverse of the chlorination of the aromatic ring; 27.5
- CCc1cc(C(=O)NCC(C)(C)C)cc([N+](=O)[O-])c1 + O (water) → CCc1cccc(C(=O)NCC(C)(C)C)c1 + O[N+](=O)[O-] (nitric acid): reverse of the nitration of the aromatic ring with nitric acid; 30.7
- CCc1cccc(C(=O)NCC(=O)CCl)c1 + Cl (hydrogen chloride) → CCc1cccc(C(=O)NCC(C)=O)c1 + ClCl (chlorine): reverse of the chlorination of a saturated carbon; 23.1
- CCc1cc(C(=O)NCC(C)=O)cc([N+](=O)[O-])c1 + O (water) → CCc1cccc(C(=O)NCC(C)=O)c1 + O[N+](=O)[O-] (nitric acid): reverse of the nitration of the aromatic ring with nitric acid; 30.4
- CCc1ccc(Cl)c(C(=O)NCC(F)(F)F)c1 + Cl (hydrogen chloride) → CCc1cccc(C(=O)NCC(F)(F)F)c1 + ClCl (chlorine): reverse of the chlorination of the aromatic ring; 27.0
- CC(F)(F)F + CCc1cccc(C(=O)NC)c1 → CCc1cccc(C(=O)NCC(F)(F)F)c1 + C (methane): reverse of the exchange of groups with methane; -0.9
- CCc1cccc(C(=O)O)c1 + NCC(N)=O → CCc1cccc(C(=O)NCC(N)=O)c1 + O (water): reverse of the hydrolysis of the C(=O)-N bond; -5.4
- CCc1cc(C(=O)NCC(N)=O)ccc1Cl + Cl (hydrogen chloride) → CCc1cccc(C(=O)NCC(N)=O)c1 + ClCl (chlorine): reverse of the chlorination of the aromatic ring; 29.6